Computed conformers (gas phase, atoms numbered as in the SMILES, hydrogens last, machine-learned potential, ±0.4 kJ/mol):

CC(=O)OCO/C=C/P(C)C

| conformer | shape | relative energy (kJ/mol) |
| --- | --- | --- |
| 1 | C1-C2-O4-C5 176°; C2-O4-C5-O6 -82°; O4-C5-O6-C7 -72°; C5-O6-C7-C8 7°; C7-C8-P9-C10 127° | 0.0 |
| 2 | C1-C2-O4-C5 177°; C2-O4-C5-O6 -82°; O4-C5-O6-C7 -72°; C5-O6-C7-C8 7°; C7-C8-P9-C10 129° | 0.2 |
| 3 | C1-C2-O4-C5 -177°; C2-O4-C5-O6 126°; O4-C5-O6-C7 -78°; C5-O6-C7-C8 -2°; C7-C8-P9-C10 -130° | 2.0 |
| 4 | C1-C2-O4-C5 175°; C2-O4-C5-O6 -83°; O4-C5-O6-C7 -70°; C5-O6-C7-C8 172°; C7-C8-P9-C10 -128° | 2.9 |

CC(=O)OCO/C=C\P(C)C

| conformer | shape | relative energy (kJ/mol) |
| --- | --- | --- |
| 1 | C1-C2-O4-C5 177°; C2-O4-C5-O6 -95°; O4-C5-O6-C7 87°; C5-O6-C7-C8 -165°; C7-C8-P9-C10 64° | 0.0 |
| 2 | C1-C2-O4-C5 176°; C2-O4-C5-O6 -95°; O4-C5-O6-C7 83°; C5-O6-C7-C8 -163°; C7-C8-P9-C10 -168° | 0.2 |
| 3 | C1-C2-O4-C5 -177°; C2-O4-C5-O6 95°; O4-C5-O6-C7 -85°; C5-O6-C7-C8 167°; C7-C8-P9-C10 64° | 0.3 |
| 4 | C1-C2-O4-C5 -175°; C2-O4-C5-O6 78°; O4-C5-O6-C7 70°; C5-O6-C7-C8 -162°; C7-C8-P9-C10 -53° | 3.7 |

CC(=O)OCO/C=C/c1ccc(C#N)cc1

| conformer | shape | relative energy (kJ/mol) |
| --- | --- | --- |
| 1 | C1-C2-O4-C5 178°; C2-O4-C5-O6 -93°; O4-C5-O6-C7 87°; C5-O6-C7-C8 -172°; C7-C8-C9-C10 166° | 0.0 |
| 2 | C1-C2-O4-C5 -178°; C2-O4-C5-O6 94°; O4-C5-O6-C7 -84°; C5-O6-C7-C8 170°; C7-C8-C9-C10 -167° | 0.1 |
| 3 | C1-C2-O4-C5 -177°; C2-O4-C5-O6 95°; O4-C5-O6-C7 -81°; C5-O6-C7-C8 167°; C7-C8-C9-C10 -2° | 0.5 |
| 4 | C1-C2-O4-C5 177°; C2-O4-C5-O6 -83°; O4-C5-O6-C7 -73°; C5-O6-C7-C8 10°; C7-C8-C9-C10 22° | 2.2 |
| 5 | C1-C2-O4-C5 175°; C2-O4-C5-O6 -83°; O4-C5-O6-C7 -68°; C5-O6-C7-C8 174°; C7-C8-C9-C10 14° | 4.4 |

CC(=O)OCO/C=C\c1ccc(C#N)cc1

| conformer | shape | relative energy (kJ/mol) |
| --- | --- | --- |
| 1 | C1-C2-O4-C5 -178°; C2-O4-C5-O6 95°; O4-C5-O6-C7 -87°; C5-O6-C7-C8 171°; C7-C8-C9-C10 -179° | 0.0 |
| 2 | C1-C2-O4-C5 179°; C2-O4-C5-O6 -94°; O4-C5-O6-C7 90°; C5-O6-C7-C8 -176°; C7-C8-C9-C10 -177° | 0.0 |
| 3 | C1-C2-O4-C5 177°; C2-O4-C5-O6 -78°; O4-C5-O6-C7 -73°; C5-O6-C7-C8 166°; C7-C8-C9-C10 173° | 0.4 |
| 4 | C1-C2-O4-C5 180°; C2-O4-C5-O6 176°; O4-C5-O6-C7 74°; C5-O6-C7-C8 -169°; C7-C8-C9-C10 -3° | 6.5 |

CC(=O)OCO/C=C\c1ccc(F)cc1

| conformer | shape | relative energy (kJ/mol) |
| --- | --- | --- |
| 1 | C1-C2-O4-C5 -174°; C2-O4-C5-O6 77°; O4-C5-O6-C7 70°; C5-O6-C7-C8 -157°; C7-C8-C9-C10 -178° | 0.0 |
| 2 | C1-C2-O4-C5 175°; C2-O4-C5-O6 -77°; O4-C5-O6-C7 -71°; C5-O6-C7-C8 159°; C7-C8-C9-C10 -2° | 0.0 |
| 3 | C1-C2-O4-C5 176°; C2-O4-C5-O6 -77°; O4-C5-O6-C7 -71°; C5-O6-C7-C8 163°; C7-C8-C9-C10 -5° | 0.1 |
| 4 | C1-C2-O4-C5 -176°; C2-O4-C5-O6 97°; O4-C5-O6-C7 -83°; C5-O6-C7-C8 168°; C7-C8-C9-C10 1° | 0.2 |
| 5 | C1-C2-O4-C5 -178°; C2-O4-C5-O6 96°; O4-C5-O6-C7 -87°; C5-O6-C7-C8 172°; C7-C8-C9-C10 -2° | 0.3 |

CC(C)(C)/C=C/OCS

| conformer | shape | relative energy (kJ/mol) |
| --- | --- | --- |
| 1 | C1-C2-C5-C6 -122°; C5-C6-O7-C8 1°; C6-O7-C8-S9 -75°; O7-C8-S9-H23 -77° | 0.0 |
| 2 | C1-C2-C5-C6 121°; C5-C6-O7-C8 3°; C6-O7-C8-S9 80°; O7-C8-S9-H23 -75° | 0.4 |
| 3 | C1-C2-C5-C6 -121°; C5-C6-O7-C8 169°; C6-O7-C8-S9 70°; O7-C8-S9-H23 67° | 3.0 |
| 4 | C1-C2-C5-C6 -123°; C5-C6-O7-C8 -2°; C6-O7-C8-S9 179°; O7-C8-S9-H23 72° | 3.8 |
| 5 | C1-C2-C5-C6 -2°; C5-C6-O7-C8 -149°; C6-O7-C8-S9 76°; O7-C8-S9-H23 -76° | 4.8 |